Conformers, computed (isolated molecules, atoms numbered as in the SMILES, hydrogens last, ±0.1 kcal/mol)

O=P(O)(O)OCCC1CC1:

| conformer | shape | energy above the lowest (kcal/mol) |
| --- | --- | --- |
| 1 | O1-P2-O3-H11 -27°; O1-P2-O4-H12 -26°; O1-P2-O5-C6 -49°; P2-O5-C6-C7 -177°; O5-C6-C7-C8 66° | 0.00 |
| 2 | O1-P2-O3-H11 -18°; O1-P2-O4-H12 -26°; O1-P2-O5-C6 -54°; P2-O5-C6-C7 172°; O5-C6-C7-C8 -64° | 0.02 |
| 3 | O1-P2-O3-H11 23°; O1-P2-O4-H12 27°; O1-P2-O5-C6 53°; P2-O5-C6-C7 -176°; O5-C6-C7-C8 -180° | 0.19 |
| 4 | O1-P2-O3-H11 28°; O1-P2-O4-H12 22°; O1-P2-O5-C6 53°; P2-O5-C6-C7 -164°; O5-C6-C7-C8 68° | 0.44 |
| 5 | O1-P2-O3-H11 40°; O1-P2-O4-H12 23°; O1-P2-O5-C6 -180°; P2-O5-C6-C7 169°; O5-C6-C7-C8 -63° | 0.79 |

c1n[nH]c(CCCC2CCCCC2)n1:

| conformer | shape | energy above the lowest (kcal/mol) |
| --- | --- | --- |
| 1 | N3-C4-C5-C6 -123°; C4-C5-C6-C7 57°; C5-C6-C7-C8 57°; C6-C7-C8-C9 59°; C7 on C8 equatorial | 0.00 |
| 2 | N3-C4-C5-C6 131°; C4-C5-C6-C7 -77°; C5-C6-C7-C8 67°; C6-C7-C8-C9 64°; C7 on C8 equatorial | 0.04 |
| 3 | N3-C4-C5-C6 -78°; C4-C5-C6-C7 -56°; C5-C6-C7-C8 -56°; C6-C7-C8-C9 179°; C7 on C8 equatorial | 0.05 |
| 4 | N3-C4-C5-C6 -110°; C4-C5-C6-C7 -176°; C5-C6-C7-C8 -175°; C6-C7-C8-C9 176°; C7 on C8 equatorial | 0.39 |
| 5 | N3-C4-C5-C6 -112°; C4-C5-C6-C7 180°; C5-C6-C7-C8 173°; C6-C7-C8-C9 62°; C7 on C8 equatorial | 0.40 |